Geometry, computed (gas phase, Å, at the energy minimum):

O=C(O)[C@H]1CNc2nncnc21, C6H6N4O2

Rotational constants (GHz): 1.828, 0.812, 0.584

18
O=C(O)[C@H]1CNc2nncnc21
O -1.7371 2.0538 1.6733
C -1.6164 1.3472 0.7133
O -2.6631 0.7734 0.1127
C -0.2656 1.0866 0.0649
C 0.9317 1.2331 1.0276
N 1.8974 0.2362 0.5333
C 1.2303 -0.7409 -0.1492
N 1.6781 -1.9305 -0.4816
N 0.8172 -2.7005 -1.1932
C -0.3832 -2.2511 -1.4818
N -0.9043 -1.0351 -1.1424
C -0.0660 -0.2944 -0.4805
H -2.3636 0.1262 -0.5522
H -0.1802 1.7969 -0.7635
H 0.6079 1.0159 2.0466
H 1.3599 2.2294 1.0030
H 2.6797 -0.0278 1.1079
H -1.0225 -2.9184 -2.0383

O=C(O)[C@H]1CNc2scnc21, C6H6N2O2S

Rotational constants (GHz): 1.962, 0.759, 0.569

17
O=C(O)[C@H]1CNc2scnc21
O 2.3516 1.1536 1.5558
C 1.1873 1.1794 1.2693
O 0.2621 1.6262 2.1322
C 0.6566 0.7602 -0.0891
C 1.5374 -0.3052 -0.7896
N 0.5891 -1.1969 -1.5265
C -0.6241 -1.0330 -0.8607
S -2.1680 -1.7697 -0.9022
C -2.7358 -0.5366 0.1915
N -1.8515 0.3585 0.5362
C -0.6645 0.0622 -0.0637
H -0.6328 1.4672 1.7895
H 0.5964 1.6738 -0.6900
H 2.2481 0.1321 -1.4825
H 2.0850 -0.8619 -0.0281
H 0.9144 -2.1496 -1.5934
H -3.7513 -0.5604 0.5514

O=C(O)[C@H]1COC[C@H](C(=O)Oc2ccnnc2)C1, C11H12N2O5

Rotational constants (GHz): 1.258, 0.172, 0.169

30
O=C(O)[C@H]1COC[C@H](C(=O)Oc2ccnnc2)C1
O 2.2466 0.0191 2.9014
C 1.8229 -1.0973 3.0484
O 1.7771 -1.7040 4.2506
C 1.3091 -1.9987 1.9493
C -0.1171 -2.4581 2.2455
O -1.0180 -1.3701 2.1935
C -1.0782 -0.8102 0.8990
C 0.2838 -0.2364 0.4925
C 0.2079 0.3237 -0.9007
O 0.7979 -0.0720 -1.8637
O -0.6672 1.3793 -0.9219
C -0.9350 2.0400 -2.0996
C -1.0542 1.4642 -3.3419
C -1.4081 2.3341 -4.3740
N -1.6312 3.6355 -4.2274
N -1.5162 4.1754 -3.0131
C -1.1777 3.4081 -1.9861
C 1.3618 -1.3095 0.5897
H 2.1245 -1.0693 4.8897
H 1.9525 -2.8821 1.9495
H -0.1983 -2.8834 3.2411
H -0.4050 -3.2155 1.5070
H -1.8357 -0.0322 0.9289
H -1.3862 -1.5794 0.1776
H 0.5119 0.5874 1.1703
H -0.8825 0.4174 -3.5238
H -1.5209 1.9648 -5.3836
H -1.1005 3.8972 -1.0249
H 1.1929 -2.0552 -0.1890
H 2.3429 -0.8728 0.4160

O=C(O)[C@H]1COC[C@@H](F)C1, C6H9FO3

Rotational constants (GHz): 2.438, 0.864, 0.684

19
O=C(O)[C@H]1COC[C@@H](F)C1
O 0.8602 2.1550 1.6505
C 1.3938 1.3070 0.9864
O 2.7094 1.0222 1.0883
C 0.7142 0.4175 -0.0216
C 0.6950 -1.0265 0.4921
O 0.0443 -1.8765 -0.4285
C -1.3110 -1.5100 -0.6040
C -1.3947 -0.1177 -1.1985
F -2.7356 0.2198 -1.3314
C -0.7080 0.8872 -0.3029
H 3.0637 1.6167 1.7617
H 1.3151 0.4291 -0.9335
H 0.1807 -1.0606 1.4613
H 1.7042 -1.4094 0.6130
H -1.7586 -2.2449 -1.2676
H -1.8429 -1.5222 0.3547
H -0.9582 -0.1185 -2.1988
H -1.2596 0.9555 0.6363
H -0.7120 1.8764 -0.7576

O=C(O)[C@H]1COCC[C@H]1/C(=C/c1ccccc1)NO, C14H17NO4

Rotational constants (GHz): 0.799, 0.218, 0.204

36
O=C(O)[C@H]1COCC[C@H]1/C(=C/c1ccccc1)NO
O 0.5304 -2.4735 0.5315
C -0.4451 -2.1244 1.1535
O -0.4190 -2.0857 2.4885
C -1.7284 -1.6802 0.4730
C -2.9755 -1.9538 1.3001
O -2.9968 -1.1694 2.4871
C -3.0804 0.2154 2.1521
C -1.8535 0.6670 1.3819
C -1.6462 -0.1679 0.1170
C -0.3787 0.1831 -0.6271
C 0.5591 1.0213 -0.1469
C 1.8590 1.2860 -0.7948
C 2.7103 0.2316 -1.1455
C 3.9401 0.4831 -1.7417
C 4.3442 1.7913 -1.9874
C 3.5147 2.8471 -1.6252
C 2.2835 2.5959 -1.0311
N -0.2885 -0.3046 -1.9463
O -0.3246 -1.7278 -2.0703
H -1.2753 -1.7501 2.8131
H -1.7934 -2.2420 -0.4544
H -3.0192 -2.9940 1.6172
H -3.8652 -1.7342 0.7018
H -3.1748 0.7495 3.0940
H -3.9909 0.3771 1.5651
H -1.9609 1.7205 1.1197
H -0.9849 0.5806 2.0376
H -2.4805 0.0181 -0.5671
H 0.3590 1.5716 0.7618
H 2.4126 -0.7849 -0.9207
H 4.5877 -0.3422 -2.0017
H 5.3018 1.9865 -2.4485
H 3.8253 3.8664 -1.8069
H 1.6392 3.4204 -0.7552
H 0.5798 -0.0023 -2.3711
H 0.2351 -2.0754 -1.3535